Computed effects of one substituent (isolated molecules, 298.15 K, machine-learned potential, ±0.5 kcal/mol):

**Bond dissociation enthalpy**

substituent: molecule | product | bond dissociation enthalpy (kcal/mol)
H: CC(=O)OC(C)COc1ccccc1 | CC(=O)O[CH]COc1ccccc1 + [CH3] | 91.1
bromo: CC(COc1ccccc1)OC(=O)CBr | [CH3] + O=C(CBr)O[CH]COc1ccccc1 | 91.4
formyl: CC(COc1ccccc1)OC(=O)CC=O | [CH3] + O=CCC(=O)O[CH]COc1ccccc1 | 91.4
2-hydroxyethyl: CC(COc1ccccc1)OC(=O)CCCO | [CH3] + O=C(CCCO)O[CH]COc1ccccc1 | 91.8
dihydroxyboryl: CC(COc1ccccc1)OC(=O)CB(O)O | [CH3] + O=C(CB(O)O)O[CH]COc1ccccc1 | 91.9
trifluoromethyl: CC(COc1ccccc1)OC(=O)CC(F)(F)F | [CH3] + O=C(CC(F)(F)F)O[CH]COc1ccccc1 | 92.8

substituent: molecule | product | bond dissociation enthalpy (kcal/mol)
formyl: CS(=O)(=O)COC(=O)C(O)C=O | CS(=O)(=O)C[O] + O=[C]C(O)C=O | 100.0
bromo: CS(=O)(=O)COC(=O)C(O)Br | CS(=O)(=O)C[O] + O=[C]C(O)Br | 100.3
methyl: CC(O)C(=O)OCS(C)(=O)=O | CC(O)[C]=O + CS(=O)(=O)C[O] | 100.3
methoxy: COC(O)C(=O)OCS(C)(=O)=O | COC(O)[C]=O + CS(=O)(=O)C[O] | 101.6
benzyl: CS(=O)(=O)COC(=O)C(O)Cc1ccccc1 | CS(=O)(=O)C[O] + O=[C]C(O)Cc1ccccc1 | 101.7
cyclopropyl: CS(=O)(=O)COC(=O)C(O)C1CC1 | CS(=O)(=O)C[O] + O=[C]C(O)C1CC1 | 101.8
hydroxymethyl: CS(=O)(=O)COC(=O)C(O)CO | CS(=O)(=O)C[O] + O=[C]C(O)CO | 103.1
methylsulfonyl: CS(=O)(=O)COC(=O)C(O)S(C)(=O)=O | CS(=O)(=O)C[O] + CS(=O)(=O)C(O)[C]=O | 104.2

**Deprotonation enthalpy**

substituent: molecule | product | deprotonation enthalpy (kcal/mol)
carboxy: CCNC(=O)C(N)C(=O)O | CC[N-]C(=O)C(N)C(=O)O | 339.9
methylsulfonyl: CCNC(=O)C(N)S(C)(=O)=O | CC[N-]C(=O)C(N)S(C)(=O)=O | 344.0
trifluoromethyl: CCNC(=O)C(N)C(F)(F)F | CC[N-]C(=O)C(N)C(F)(F)F | 348.2
carbamoyl: CCNC(=O)C(N)C(N)=O | CC[N-]C(=O)C(N)C(N)=O | 348.6
phenoxy: CCNC(=O)C(N)Oc1ccccc1 | CC[N-]C(=O)C(N)Oc1ccccc1 | 351.4
mercapto: CCNC(=O)C(N)S | CC[N-]C(=O)C(N)S | 352.6
hydroxy: CCNC(=O)C(N)O | CC[N-]C(=O)C(N)O | 353.0
aminomethyl: CCNC(=O)C(N)CN | CC[N-]C(=O)C(N)CN | 356.3